Geometry and vibrations of CCOC[C@H](c1cccnc1C(C)(C)C)[C@@H]1CS[C@@H]([Si](C)(C)C)C1, C20H35NOSSi, computed (isolated molecules, Å, at the energy minimum)

59
CCOC[C@H](c1cccnc1C(C)(C)C)[C@@H]1CS[C@@H]([Si](C)(C)C)C1
H -4.03 2.47 -3.33
H 4.70 1.86 2.28
H -1.52 0.89 1.08
O 2.93 0.16 1.32
H 2.64 -0.20 -0.70
C -1.57 2.65 -0.18
H -0.38 -2.29 -3.66
H -1.60 -2.20 3.43
C 0.16 -1.39 -1.78
H -1.74 0.51 -0.62
H -1.27 5.41 -1.91
C -2.22 4.91 -2.13
H 1.31 -2.03 2.32
H 6.02 0.69 2.41
H 0.60 1.19 -1.08
H -2.52 5.18 -3.14
H -1.10 -0.90 2.36
H 2.55 -1.62 0.35
Si -2.05 3.06 -1.96
C 0.11 -1.49 -0.39
H 1.43 -3.71 1.79
H -4.46 2.58 -1.62
H -0.72 1.32 -3.13
C 0.88 2.16 0.79
H 0.77 1.96 1.85
H 0.65 -0.54 -2.24
C -3.69 2.24 -2.32
H 0.54 -0.48 1.46
C -0.41 -2.36 -2.58
C -1.49 -1.92 2.38
H -1.27 -4.51 2.96
N -1.07 -3.55 -0.62
C -0.51 -2.63 0.16
H 4.72 0.34 0.31
H -2.97 5.30 -1.44
H 0.22 2.81 -2.93
H -3.62 1.15 -2.23
S -0.08 3.62 0.31
H 1.93 2.35 0.58
H 4.59 -1.06 1.38
H -2.24 -4.36 1.49
H -1.02 2.71 -4.18
H 0.70 -3.31 3.35
C 0.78 -0.38 0.40
C -0.60 -2.94 1.67
C 0.80 -2.99 2.31
C -1.21 1.18 0.07
C -0.77 2.41 -3.16
C -1.04 -3.42 -1.95
H -1.52 -4.21 -2.52
C 4.34 0.00 1.28
H -2.49 -1.91 1.94
C 2.30 -0.55 0.28
H 4.54 0.47 3.36
H -2.39 2.95 0.47
C -1.23 -4.31 1.89
H -0.66 -5.10 1.40
C 4.94 0.81 2.40
C 0.30 1.01 -0.04

Harmonic vibrations (cm^-1): 16, 26, 35, 40, 50, 55, 58, 77, 89, 104, 121, 130, 139, 148, 153, 167, 171, 184, 193, 195, 204, 208, 215, 230, 239, 244, 253, 260, 273, 283, 323, 326, 332, 347, 373, 395, 405, 442, 464, 487, 532, 556, 559, 568, 592, 608, 633, 650, 679, 698, 704, 720, 757, 765, 769, 777, 800, 824, 824, 843, 858, 864, 866, 878, 884, 898, 920, 949, 952, 959, 964, 967, 994, 997, 1036, 1041, 1049, 1057, 1078, 1091, 1098, 1112, 1122, 1134, 1159, 1162, 1165, 1173, 1189, 1190, 1219, 1227, 1238, 1243, 1257, 1263, 1279, 1281, 1287, 1292, 1298, 1305, 1306, 1310, 1317, 1346, 1365, 1386, 1392, 1403, 1409, 1414, 1431, 1451, 1457, 1461, 1463, 1469, 1469, 1471, 1479, 1479, 1481, 1483, 1488, 1492, 1493, 1502, 1508, 1508, 1513, 1516, 1528, 1537, 1607, 1633, 2963, 2983, 3011, 3017, 3023, 3024, 3025, 3026, 3034, 3035, 3040, 3041, 3045, 3050, 3059, 3077, 3100, 3102, 3104, 3106, 3107, 3109, 3114, 3115, 3118, 3123, 3130, 3134, 3137, 3140, 3142, 3148, 3166, 3179, 3206
Zero-point energy: 322.8 kcal/mol
Entropy at 298.15 K (vibrations below 60 cm^-1 counted as 60): 778.1 J/(mol K)
Rotational constants (GHz): 0.234, 0.149, 0.112